## Computed geometry and vibrations (gas phase, Å, at the energy minimum)

### O=C(Nc1cccnc1)Nc1nccs1, C9H8N4OS

Vibrational wavenumbers, cm⁻¹: 28, 34, 82, 84, 96, 208, 240, 248, 272, 342, 414, 414, 469, 515, 524, 541, 613, 618, 635, 708, 717, 723, 735, 762, 767, 821, 850, 881, 899, 908, 925, 962, 1005, 1012, 1039, 1068, 1086, 1139, 1158, 1216, 1242, 1260, 1293, 1330, 1344, 1368, 1453, 1488, 1520, 1544, 1570, 1610, 1638, 1662, 1779, 3147, 3182, 3206, 3239, 3254, 3273, 3416, 3640
Zero-point energy: 443.9 kJ/mol
Entropy at 298.15 K (vibrations below 60 cm^-1 counted as 60): 469.4 J/(mol K)
Rotational constants (GHz): 1.470, 0.258, 0.220

23
O=C(Nc1cccnc1)Nc1nccs1
N -0.817 1.407 1.819
C 0.339 -3.778 -1.883
H -1.961 1.135 3.584
C -1.306 3.167 3.246
H -1.696 3.723 4.080
N 0.473 2.308 0.041
C 0.990 -2.783 -2.596
C 0.984 -1.477 -2.124
C -1.429 1.846 2.974
H 1.501 -3.024 -3.517
O 1.386 1.349 -1.781
H 0.332 -4.800 -2.235
H -0.322 0.089 0.551
H 1.479 -0.678 -2.650
C 0.731 1.191 -0.770
C -0.316 -2.295 -0.286
N 0.203 0.029 -0.317
N -0.310 -3.544 -0.737
H -0.846 -2.119 0.644
S -0.379 3.935 2.013
C 0.310 -1.225 -0.933
H 0.881 3.145 -0.340
C -0.229 2.401 1.217

### CC(=O)NC=C=CCl, C5H6ClNO

Vibrational wavenumbers, cm⁻¹: 44, 66, 115, 133, 180, 256, 324, 430, 466, 543, 552, 601, 649, 760, 774, 861, 887, 1028, 1060, 1115, 1228, 1288, 1341, 1351, 1412, 1486, 1497, 1547, 1769, 2022, 3054, 3126, 3178, 3202, 3204, 3608
Zero-point energy: 270.1 kJ/mol
Entropy at 298.15 K (vibrations below 60 cm^-1 counted as 60): 397.7 J/(mol K)
Rotational constants (GHz): 5.829, 0.536, 0.517

14
CC(=O)NC=C=CCl
H -0.802 0.755 0.579
H 0.255 2.308 -2.481
H -1.066 1.552 -1.570
H 0.046 -1.813 3.480
C -0.534 -1.837 2.571
C 0.810 0.499 -1.559
O 1.602 0.208 -2.432
H 0.229 2.388 -0.710
C -0.235 -0.164 0.585
C 0.001 1.769 -1.576
H 1.175 -1.193 -0.527
Cl -1.728 -3.104 2.558
C -0.373 -1.013 1.577
N 0.620 -0.354 -0.495

### C=C[C@@]1(OCN(N)[C@@H]2OC[C@H](C)C[C@@H]2C(N)=O)CCC[C@@H]1NC, C16H30N4O3

Vibrational wavenumbers, cm⁻¹: 22, 32, 51, 68, 78, 83, 92, 108, 123, 128, 141, 157, 169, 191, 202, 220, 231, 236, 255, 293, 298, 313, 333, 337, 348, 357, 382, 397, 414, 417, 431, 438, 478, 483, 496, 513, 526, 567, 593, 616, 656, 663, 712, 730, 744, 782, 824, 847, 865, 866, 892, 903, 909, 928, 941, 946, 949, 952, 986, 990, 999, 1008, 1024, 1031, 1042, 1055, 1066, 1073, 1096, 1110, 1114, 1127, 1134, 1140, 1144, 1153, 1170, 1189, 1195, 1208, 1214, 1225, 1238, 1241, 1253, 1275, 1279, 1302, 1308, 1317, 1322, 1323, 1327, 1341, 1345, 1358, 1362, 1370, 1378, 1389, 1392, 1397, 1412, 1414, 1425, 1429, 1445, 1457, 1483, 1488, 1493, 1497, 1503, 1505, 1507, 1509, 1515, 1519, 1525, 1630, 1666, 1686, 1744, 2959, 2960, 3016, 3021, 3024, 3027, 3031, 3039, 3057, 3061, 3071, 3072, 3074, 3083, 3100, 3105, 3106, 3109, 3116, 3119, 3128, 3130, 3146, 3157, 3243, 3433, 3526, 3552, 3594, 3726
Zero-point energy: 1234.4 kJ/mol
Entropy at 298.15 K (vibrations below 60 cm^-1 counted as 60): 672.1 J/(mol K)
Rotational constants (GHz): 0.429, 0.170, 0.152

53
C=C[C@@]1(OCN(N)[C@@H]2OC[C@H](C)C[C@@H]2C(N)=O)CCC[C@@H]1NC
H -2.497 -0.686 -3.754
H 0.565 -0.739 -0.154
C -2.239 -1.529 1.025
H 5.968 0.908 1.560
N 2.885 1.451 -2.621
H -3.489 0.031 -1.694
C -3.837 1.796 1.041
H -4.699 2.241 1.516
C -2.564 -0.229 0.265
C -2.962 -0.752 -1.130
H 3.343 1.825 0.331
H -4.518 -0.165 1.295
C -0.657 0.947 1.211
H -2.726 -3.489 0.229
H -1.047 -0.512 -1.756
O -1.470 0.655 0.085
H -2.618 -2.400 -3.336
H -2.325 -1.409 2.104
H -1.219 -1.827 0.790
H 4.367 -0.946 1.068
N 0.695 1.164 0.769
H -1.044 -1.699 -3.701
H -3.068 2.455 0.665
H 2.523 1.887 -3.452
C 2.748 -0.162 2.201
N -1.769 -1.219 -1.817
C 3.996 0.043 1.357
H 2.393 0.804 2.571
H 4.513 0.845 -0.567
H -1.015 1.852 1.705
C 2.481 0.094 -0.621
C 2.016 0.641 -1.958
H 0.716 3.080 0.308
H 5.341 0.206 3.051
O 1.709 -0.812 1.478
C 3.634 0.802 0.081
C -2.001 -1.509 -3.222
O 0.966 0.276 -2.462
C -3.729 0.475 0.914
C -3.242 -2.564 0.473
H 3.571 1.962 -2.099
C 1.302 -0.096 0.329
C -3.871 -1.930 -0.789
H -0.652 0.120 1.920
C 5.067 0.766 2.157
H 2.805 -0.927 -0.849
H 2.958 -0.808 3.052
H 0.017 2.142 -0.850
N 0.794 2.206 -0.196
H 4.714 1.750 2.471
H -3.937 -2.632 -1.617
H -4.008 -2.807 1.208
H -4.882 -1.575 -0.586

### C=C[C@@]1(OCN(N)[C@H]2OC[C@@H](C)C[C@@H]2C(N)=O)CCC[C@H]1NC, C16H30N4O3

Vibrational wavenumbers, cm⁻¹: 16, 29, 30, 51, 66, 72, 91, 96, 106, 117, 125, 176, 179, 192, 206, 223, 234, 239, 245, 264, 288, 305, 315, 330, 339, 370, 383, 396, 400, 411, 426, 483, 492, 510, 521, 529, 550, 563, 592, 616, 647, 674, 692, 718, 756, 772, 802, 819, 855, 874, 892, 910, 923, 938, 942, 960, 960, 971, 990, 1016, 1017, 1019, 1029, 1037, 1042, 1066, 1069, 1080, 1085, 1103, 1112, 1119, 1124, 1143, 1144, 1150, 1163, 1173, 1188, 1196, 1212, 1228, 1231, 1248, 1253, 1264, 1265, 1293, 1310, 1318, 1319, 1335, 1339, 1341, 1351, 1354, 1365, 1370, 1374, 1387, 1394, 1401, 1421, 1423, 1437, 1444, 1448, 1461, 1480, 1488, 1496, 1498, 1498, 1505, 1511, 1513, 1516, 1526, 1535, 1636, 1663, 1687, 1767, 2933, 2963, 2985, 2986, 2998, 3033, 3037, 3038, 3044, 3048, 3052, 3057, 3084, 3088, 3096, 3104, 3105, 3109, 3111, 3120, 3123, 3130, 3150, 3170, 3242, 3400, 3511, 3548, 3554, 3687
Zero-point energy: 1233.1 kJ/mol
Entropy at 298.15 K (vibrations below 60 cm^-1 counted as 60): 680.2 J/(mol K)
Rotational constants (GHz): 0.418, 0.138, 0.130

53
C=C[C@@]1(OCN(N)[C@H]2OC[C@@H](C)C[C@@H]2C(N)=O)CCC[C@H]1NC
C -1.202 2.158 -3.720
C -0.800 -0.364 3.200
H -0.148 -0.997 -0.901
H -1.300 0.746 1.429
H 0.596 2.011 -1.824
H 1.678 -2.399 -1.466
H -1.492 2.662 -2.788
H 4.008 2.658 -3.192
H 1.975 -1.476 0.974
H 1.480 3.403 -3.570
H 1.703 -0.511 3.463
C 1.546 -2.227 -2.525
H -2.555 0.779 3.621
C 0.891 1.465 -2.734
H 0.585 -2.337 0.923
C -3.164 -1.243 3.148
C 1.766 0.269 -2.246
O 1.619 0.071 -0.837
C 0.120 0.721 3.732
H -0.326 0.746 -0.554
C 0.300 -0.137 -0.388
O -0.266 1.854 3.951
C -3.090 -1.087 1.636
H -3.461 -0.097 1.343
C 3.134 2.255 -2.683
H -3.684 -1.844 1.127
C 3.221 0.749 -2.456
H -1.912 -3.015 3.192
O -1.760 -1.245 1.159
H 3.027 2.779 -1.731
C 1.849 2.381 -3.493
N 1.052 -1.555 1.382
H 3.828 0.446 -1.606
H -0.743 0.302 -3.041
N 0.385 -0.339 1.039
H 1.428 -3.090 -3.164
N -0.267 1.062 -3.512
H -2.099 1.782 -4.207
H 1.404 -0.849 -4.096
H -4.183 -0.986 3.452
H 3.627 0.272 -3.349
H 1.993 1.991 -4.504
H 2.073 1.041 4.106
C 1.535 -0.995 -3.031
H -3.638 -3.356 3.173
C -2.204 -0.240 3.789
C -2.878 -2.681 3.567
C -0.890 -0.241 1.681
H -2.163 -0.388 4.869
H -2.873 -2.774 4.653
H -0.373 -1.339 3.425
N 1.398 0.310 3.961
H -0.753 2.902 -4.375